Reaction enthalpies from bond strengths, computed (gas phase, 298.15 K, bond dissociation enthalpies in kJ/mol, machine-learned potential, ±2 kJ/mol)

CC(=O)CN=CCNC(C)=O + [H][H] (hydrogen) → CC(=O)NCC=N + CC(C)=O (acetone)
Broken: N-C in CC(=O)CN=CCNC(C)=O 296.5, H-H in [H][H] (hydrogen) 435.4
Formed: N-H in CC(=O)NCC=N 388.1, C-H in CC(C)=O (acetone) 403.2
ΔH = 731.9 - 791.3 = -59.4 kJ/mol

CC(=O)CN=CC[N+](=O)[O-] + [H][H] (hydrogen) → CC=NCC(C)=O + O=[NH+][O-]
Broken: C-N in CC(=O)CN=CC[N+](=O)[O-] 195.7, H-H in [H][H] (hydrogen) 435.4
Formed: C-H in CC=NCC(C)=O 380.4, N-H in O=[NH+][O-] 294.5
ΔH = 631.1 - 674.9 = -43.8 kJ/mol